## Geometry (computed, isolated molecules, Å, at the energy minimum)

### CC(C)(C)COCOCc1ccncc1, C12H19NO2

Rotational constants (GHz): 0.759, 0.494, 0.365

34
CC(C)(C)COCOCc1ccncc1
H -0.251 -0.904 -0.946
C 0.092 -1.275 2.005
H -2.070 0.206 -2.158
O 1.697 -2.210 0.422
C -1.341 0.891 -2.594
H 1.667 2.273 -1.608
H 2.571 -1.643 -1.273
H 0.105 1.882 0.380
H -0.993 0.466 -3.537
H -1.187 2.688 -0.521
C -0.705 1.727 -0.331
C 0.825 2.092 -2.275
H -0.947 -2.719 0.793
C -0.179 1.137 -1.636
H 1.211 1.683 -3.210
H 1.549 -2.790 2.345
H -3.176 -1.734 1.266
H 2.224 -1.169 2.131
H 0.857 -0.633 -2.308
H 0.747 0.332 3.279
C -1.039 -1.855 1.437
H 0.348 3.047 -2.496
C -2.284 -1.301 1.701
N -2.475 -0.232 2.481
H -1.852 1.829 -2.816
C -0.096 -0.166 2.819
C 2.332 -1.192 -0.307
O 1.567 -0.043 -0.466
H -1.550 1.180 3.651
C 1.458 -1.864 1.776
H -1.440 1.066 0.130
H 3.240 -0.874 0.209
C 0.480 -0.208 -1.369
C -1.386 0.312 3.026

### CC(C)COCOCB(O)O, C6H15BO4

Rotational constants (GHz): 1.706, 0.466, 0.428

26
CC(C)COCOCB(O)O
C 1.784 -0.311 1.618
C -0.633 1.672 -1.126
O 0.143 -2.458 -3.595
H -0.718 0.771 3.765
O -2.000 -1.781 -2.880
H -1.539 2.183 -0.790
O -1.074 0.477 -1.710
H 1.354 -1.289 1.387
C 0.700 0.633 2.120
H -0.801 -0.098 0.765
H -1.154 1.506 1.436
C 0.043 0.090 3.382
H -2.413 -1.054 -2.404
H -0.092 2.276 -1.857
H 0.739 -0.537 -1.574
H -0.433 -0.872 3.183
H 0.784 -0.063 4.165
C -0.019 -0.275 -2.318
C -0.354 0.858 1.057
O 0.253 1.475 -0.070
H -0.353 -3.199 -3.948
H 1.152 1.603 2.343
B -0.661 -1.565 -2.961
H 2.254 0.076 0.716
H 0.485 0.335 -3.077
H 2.555 -0.456 2.374

### CC(C)COCOCC(N)=O, C7H15NO3

Rotational constants (GHz): 2.108, 0.429, 0.400

26
CC(C)COCOCC(N)=O
H -0.806 -0.927 3.991
H 1.369 -2.063 3.293
N 1.229 0.864 -3.758
H -1.759 -0.050 2.790
H -0.431 2.752 -1.886
H 0.734 1.911 -0.856
H -2.126 -0.302 -1.133
H 1.885 0.854 -4.516
C -1.091 -0.895 2.940
C 1.069 -1.978 2.249
O -1.000 0.499 0.387
H 0.567 -2.908 1.972
C -1.545 0.589 -0.888
C 0.201 1.864 -1.806
O -0.576 0.683 -1.900
H 0.642 -0.681 -0.045
H -2.176 1.480 -0.881
C 1.227 1.921 -2.918
H -1.641 -1.811 2.714
H 1.971 -1.888 1.644
H 0.679 0.129 2.303
O 1.981 2.869 -3.007
H 0.565 0.123 -3.634
C 0.139 -0.788 2.051
H -0.858 -1.558 0.303
C -0.248 -0.691 0.590

### CC(C)COCOCC=O, C7H14O3

Rotational constants (GHz): 1.884, 0.730, 0.626

24
CC(C)COCOCC=O
C 0.137 0.025 2.846
H 0.763 0.917 2.802
H -1.859 -1.723 0.618
H -1.120 0.577 1.199
C 0.462 1.379 -2.761
H -0.624 0.184 3.608
H 1.739 -1.357 -1.583
H 1.197 -1.320 0.690
H 0.346 -1.164 -2.704
C -0.396 2.048 -1.708
C 0.575 -0.447 0.453
H -0.803 -2.383 1.871
O -0.034 -0.644 -0.819
H 0.761 -0.810 3.169
H 0.052 2.110 -0.701
H -0.190 0.869 -3.475
O 1.432 0.509 -2.219
C -1.394 -1.512 1.577
H -2.179 -1.375 2.320
H 1.005 2.164 -3.289
C -0.507 -0.277 1.499
O -1.473 2.530 -1.955
C 0.888 -0.734 -1.860
H 1.224 0.432 0.423